Tautomeric equilibria, computed (isolated molecules, 298.15 K, from a machine-learned potential, ±1.5 kJ/mol)

{"tautomer_a": "NC(O)=C1C2C=CC12", "tautomer_b": "NC(=O)C1C2C=CC21", "delta_h_a_to_b_kj_per_mol": -145.6, "delta_g_a_to_b_kj_per_mol": -146.9}
{"tautomer_a": "N=C(O)C1C2C=CC21", "tautomer_b": "NC(=O)C1C2C=CC21", "delta_h_a_to_b_kj_per_mol": -53.2, "delta_g_a_to_b_kj_per_mol": -58.1}
{"tautomer_a": "OC(O)=C1C2C=CC12", "tautomer_b": "O=C(O)C1C2C=CC21", "delta_h_a_to_b_kj_per_mol": -159.7, "delta_g_a_to_b_kj_per_mol": -156.8}
{"tautomer_a": "OC=C1C2C=CC12", "tautomer_b": "O=CC1C2C=CC12", "delta_h_a_to_b_kj_per_mol": -79.5, "delta_g_a_to_b_kj_per_mol": -80.2}
{"tautomer_a": "OC=C1C2C=CC=CC12", "tautomer_b": "O=CC1C2C=CC=CC12", "delta_h_a_to_b_kj_per_mol": -97.6, "delta_g_a_to_b_kj_per_mol": -95.1}
{"tautomer_a": "CC(O)=C1C=CC=C1", "tautomer_b": "CC(=O)C1C=CC=C1", "delta_h_a_to_b_kj_per_mol": -1.9, "delta_g_a_to_b_kj_per_mol": -3.7}
{"tautomer_a": "C=C(O)C1=CCC=C1", "tautomer_b": "CC(=O)C1C=CC=C1", "delta_h_a_to_b_kj_per_mol": -29.7, "delta_g_a_to_b_kj_per_mol": -31.9}
{"tautomer_a": "CC(=O)C1=CC=CC1", "tautomer_b": "CC(=O)C1C=CC=C1", "delta_h_a_to_b_kj_per_mol": 24.1, "delta_g_a_to_b_kj_per_mol": 24.4}
{"tautomer_a": "C=C(O)C1C=CC=C1", "tautomer_b": "CC(=O)C1C=CC=C1", "delta_h_a_to_b_kj_per_mol": -50.2, "delta_g_a_to_b_kj_per_mol": -51.2}
{"tautomer_a": "CC(O)=CC1C=CC=C1", "tautomer_b": "CC(=O)CC1C=CC=C1", "delta_h_a_to_b_kj_per_mol": -41.0, "delta_g_a_to_b_kj_per_mol": -43.5}
{"tautomer_a": "C=C(O)CC1C=CC=C1", "tautomer_b": "CC(=O)CC1C=CC=C1", "delta_h_a_to_b_kj_per_mol": -50.0, "delta_g_a_to_b_kj_per_mol": -52.7}
{"tautomer_a": "C=C(O)NC1C=CC=C1", "tautomer_b": "CC(=O)NC1C=CC=C1", "delta_h_a_to_b_kj_per_mol": -102.9, "delta_g_a_to_b_kj_per_mol": -107.2}
{"tautomer_a": "CC(O)=NC1C=CC=C1", "tautomer_b": "CC(=O)NC1C=CC=C1", "delta_h_a_to_b_kj_per_mol": -54.0, "delta_g_a_to_b_kj_per_mol": -57.8}
{"tautomer_a": "COC(O)=C1C=CC=C1", "tautomer_b": "COC(=O)C1C=CC=C1", "delta_h_a_to_b_kj_per_mol": -58.4, "delta_g_a_to_b_kj_per_mol": -58.0}
{"tautomer_a": "COC(=O)C1=CC=CC1", "tautomer_b": "COC(=O)C1C=CC=C1", "delta_h_a_to_b_kj_per_mol": 26.1, "delta_g_a_to_b_kj_per_mol": 26.2}
{"tautomer_a": "N=C(O)C1=CC=CC1", "tautomer_b": "NC(=O)C1C=CC=C1", "delta_h_a_to_b_kj_per_mol": -28.2, "delta_g_a_to_b_kj_per_mol": -30.1}
{"tautomer_a": "N=C(O)C1C=CC=C1", "tautomer_b": "NC(=O)C1C=CC=C1", "delta_h_a_to_b_kj_per_mol": -54.8, "delta_g_a_to_b_kj_per_mol": -55.9}
{"tautomer_a": "NC(=O)C1=CC=CC1", "tautomer_b": "NC(=O)C1C=CC=C1", "delta_h_a_to_b_kj_per_mol": 15.8, "delta_g_a_to_b_kj_per_mol": 15.9}
{"tautomer_a": "NC(O)=C1C=CC=C1", "tautomer_b": "NC(=O)C1C=CC=C1", "delta_h_a_to_b_kj_per_mol": -37.7, "delta_g_a_to_b_kj_per_mol": -37.5}
{"tautomer_a": "OC(O)=CC1C=CC=C1", "tautomer_b": "O=C(O)CC1C=CC=C1", "delta_h_a_to_b_kj_per_mol": -102.2, "delta_g_a_to_b_kj_per_mol": -102.4}